## Bond dissociation enthalpies, computed (isolated molecules, 298.15 K, some bonds left out, ±2 kJ/mol)

### CC(=O)NCCCCS(C)(=O)=O

bond	radicals formed	bond dissociation enthalpy (kJ/mol)
C-S	CC(=O)NCCCC[S](=O)=O + [CH3]	301.1
C-S	[CH2]CCCNC(C)=O + C[S](=O)=O	310.5
C-C	[CH2]NC(C)=O + [CH2]CCS(C)(=O)=O	358.0
C-C	[CH3] + CS(=O)(=O)CCCCN[C]=O	369.7
C-C	[CH2]CNC(C)=O + [CH2]CS(C)(=O)=O	381.5
C-H	CC(=O)N[CH]CCCS(C)(=O)=O + [H]	382.3
C-C	[CH2]CCNC(C)=O + [CH2]S(C)(=O)=O	395.8
C-N	C[C]=O + CS(=O)(=O)CCCC[NH]	409.0
C-H	CC(=O)NC[CH]CCS(C)(=O)=O + [H]	409.3
C-N	CC([NH])=O + [CH2]CCCS(C)(=O)=O	409.8
C-H	CC(=O)NCCC[CH]S(C)(=O)=O + [H]	411.4
C-H	[CH2]C(=O)NCCCCS(C)(=O)=O + [H]	411.7
C-H	[CH2]S(=O)(=O)CCCCNC(C)=O + [H]	438.5
N-H	CC(=O)[N]CCCCS(C)(=O)=O + [H]	458.1

### CN(C)c1ccc(C(=O)O)nn1

bond	radicals formed	bond dissociation enthalpy (kJ/mol)
C-N	[CH3] + C[N]c1ccc(C(=O)O)nn1	325.4
C-H	[CH2]N(C)c1ccc(C(=O)O)nn1 + [H]	381.0
C-N	C[N]C + O=C(O)c1cc[c]nn1	421.3
C-C	CN(C)c1cc[c]nn1 + O=[C]O	444.3
C-H	CN(C)c1[c]cc(C(=O)O)nn1 + [H]	460.6
C-O	CN(C)c1ccc([C]=O)nn1 + [OH]	471.4
O-H	CN(C)c1ccc(C([O])=O)nn1 + [H]	473.4
C-H	CN(C)c1c[c]c(C(=O)O)nn1 + [H]	477.7

### CC(CCc1ccccc1)C(C)(C)C

bond	radicals formed	bond dissociation enthalpy (kJ/mol)
C-C	[CH2]C(C)C(C)(C)C + [CH2]c1ccccc1	319.9
C-C	C[CH]CCc1ccccc1 + C[C](C)C	344.5
C-C	C[C](C)C(C)CCc1ccccc1 + [CH3]	352.6
C-C	[CH3] + CC(C)(C)[CH]CCc1ccccc1	361.0
C-C	C[CH]C(C)(C)C + [CH2]Cc1ccccc1	361.8
C-H	CC(C[CH]c1ccccc1)C(C)(C)C + [H]	371.1
C-H	C[C](CCc1ccccc1)C(C)(C)C + [H]	404.2
C-H	CC([CH]Cc1ccccc1)C(C)(C)C + [H]	410.3
C-H	[CH2]C(CCc1ccccc1)C(C)(C)C + [H]	419.2
C-H	[CH2]C(C)(C)C(C)CCc1ccccc1 + [H]	423.5
C-C	[CH2]CC(C)C(C)(C)C + [c]1ccccc1	429.6
C-H	CC(CCc1c[c]ccc1)C(C)(C)C + [H]	470.3
C-H	CC(CCc1[c]cccc1)C(C)(C)C + [H]	470.6
C-H	CC(CCc1cc[c]cc1)C(C)(C)C + [H]	472.1

### CN=C(F)COC(F)(F)F

bond	radicals formed	bond dissociation enthalpy (kJ/mol)
C-N	[CH3] + [N]=C(F)COC(F)(F)F	357.7
C-O	[CH2]C(F)=NC + [O]C(F)(F)F	358.2
C-H	CN=C(F)[CH]OC(F)(F)F + [H]	377.3
C-H	[CH2]N=C(F)COC(F)(F)F + [H]	377.7
C-C	CN=[C]F + [CH2]OC(F)(F)F	392.2
C-O	CN=C(F)C[O] + F[C](F)F	433.7
C-F	CN=[C]COC(F)(F)F + [F]	493.5
C-F	CN=C(F)CO[C](F)F + [F]	535.0